## Enthalpies of isomers (calculated, gas phase, 298.15 K)

### C4H8OS (±1.2 kJ/mol)

{"isomer": "CCC(=O)CS", "delta_h_relative_to_the_lowest_isomer_listed_kj_per_mol": 0}
{"isomer": "CSCC(C)=O", "delta_h_relative_to_the_lowest_isomer_listed_kj_per_mol": 3}
{"isomer": "OCC/C=C\\S", "delta_h_relative_to_the_lowest_isomer_listed_kj_per_mol": 69}
{"isomer": "CS/C=C\\CO", "delta_h_relative_to_the_lowest_isomer_listed_kj_per_mol": 82}
{"isomer": "CCO/C=C\\S", "delta_h_relative_to_the_lowest_isomer_listed_kj_per_mol": 90}
{"isomer": "C=COCSC", "delta_h_relative_to_the_lowest_isomer_listed_kj_per_mol": 107}
{"isomer": "CO/C=C/SC", "delta_h_relative_to_the_lowest_isomer_listed_kj_per_mol": 116}
{"isomer": "C/C=C/[S@@](C)=O", "delta_h_relative_to_the_lowest_isomer_listed_kj_per_mol": 121}

### C3H6N2Si (±1.2 kJ/mol)

{"isomer": "[SiH3]c1ccn[nH]1", "delta_h_relative_to_the_lowest_isomer_listed_kj_per_mol": 0}
{"isomer": "[SiH3]c1cc[nH]n1", "delta_h_relative_to_the_lowest_isomer_listed_kj_per_mol": 4}
{"isomer": "N#CCC(=N)[SiH3]", "delta_h_relative_to_the_lowest_isomer_listed_kj_per_mol": 34}

### C11H9FO (±2 kJ/mol)

{"isomer": "O=C/C=C/C=C/c1ccc(F)cc1", "delta_h_relative_to_the_lowest_isomer_listed_kj_per_mol": 0}
{"isomer": "C=C/C=C(/C=O)c1ccc(F)cc1", "delta_h_relative_to_the_lowest_isomer_listed_kj_per_mol": 10}
{"isomer": "C=C(/C=C/C=O)c1ccc(F)cc1", "delta_h_relative_to_the_lowest_isomer_listed_kj_per_mol": 15}
{"isomer": "Fc1ccc(C2C=COC=C2)cc1", "delta_h_relative_to_the_lowest_isomer_listed_kj_per_mol": 17}
{"isomer": "CC#CC(=O)Cc1ccc(F)cc1", "delta_h_relative_to_the_lowest_isomer_listed_kj_per_mol": 69}
{"isomer": "CC(=O)C#CCc1ccc(F)cc1", "delta_h_relative_to_the_lowest_isomer_listed_kj_per_mol": 72}
{"isomer": "C#CCC(=O)Cc1ccc(F)cc1", "delta_h_relative_to_the_lowest_isomer_listed_kj_per_mol": 77}
{"isomer": "O=CCC=C=Cc1ccc(F)cc1", "delta_h_relative_to_the_lowest_isomer_listed_kj_per_mol": 80}
{"isomer": "C#C/C=C(\\O)Cc1ccc(F)cc1", "delta_h_relative_to_the_lowest_isomer_listed_kj_per_mol": 89}
{"isomer": "C#CC[C@@H](C=O)c1ccc(F)cc1", "delta_h_relative_to_the_lowest_isomer_listed_kj_per_mol": 96}
{"isomer": "CC#C[C@@H]1O[C@@H]1c1ccc(F)cc1", "delta_h_relative_to_the_lowest_isomer_listed_kj_per_mol": 167}
{"isomer": "Fc1ccc(CC#C[C@@H]2CO2)cc1", "delta_h_relative_to_the_lowest_isomer_listed_kj_per_mol": 197}

### C13H12N6O3 (±4 kJ/mol)

{"isomer": "CCc1cc(/C(N)=N/O)cc(C(=O)Nc2nnco2)c1C#N", "delta_h_relative_to_the_lowest_isomer_listed_kj_per_mol": 0}
{"isomer": "O=C(Nc1ncno1)Nc1ccccc1NCc1ccon1", "delta_h_relative_to_the_lowest_isomer_listed_kj_per_mol": 8}

### C7H12N2 (±0.8 kJ/mol)

{"isomer": "NC/N=C/C=C/C1CC1", "delta_h_relative_to_the_lowest_isomer_listed_kj_per_mol": 0}
{"isomer": "NC/N=C/C=C\\C1CC1", "delta_h_relative_to_the_lowest_isomer_listed_kj_per_mol": 17}
{"isomer": "NC/N=C\\C=C\\C1CC1", "delta_h_relative_to_the_lowest_isomer_listed_kj_per_mol": 19}

### C4H9O4P (±0.8 kJ/mol)

{"isomer": "COP(=O)(/C=C\\O)OC", "delta_h_relative_to_the_lowest_isomer_listed_kj_per_mol": 0}
{"isomer": "COP(=O)(/C=C/O)OC", "delta_h_relative_to_the_lowest_isomer_listed_kj_per_mol": 28}

### C9H14O2 (±0.9 kJ/mol)

{"isomer": "C=C(C)[C@@H]1CC[C@H](OC)C1=O", "delta_h_relative_to_the_lowest_isomer_listed_kj_per_mol": 0}
{"isomer": "C=C(C)[C@@H]1CC[C@@H](OC)C1=O", "delta_h_relative_to_the_lowest_isomer_listed_kj_per_mol": 3}

### C4H5NO3S (±0.8 kJ/mol)

{"isomer": "O=CCC(=O)O/N=C\\S", "delta_h_relative_to_the_lowest_isomer_listed_kj_per_mol": 0}
{"isomer": "O=CCC(=O)O/N=C/S", "delta_h_relative_to_the_lowest_isomer_listed_kj_per_mol": 11}